## Enthalpies of homolysis, computed (isolated molecules, 298.15 K, some bonds left out, ±0.5 kcal/mol)

### CC(Cl)O[N+](=O)[O-]

bond: radicals formed, enthalpy of homolysis (kcal/mol)
- N-O: CC([O])Cl + O=[N+][O-], 38.1
- C-O: C[CH]Cl + [O][N+](=O)[O-], 80.5
- C-H: [CH2]C(Cl)O[N+](=O)[O-] + hydrogen atom ([H]), 103.3

### CNC(=O)OCS(C)(=O)=O

- C-S: [CH2]OC(=O)NC + C[S](=O)=O, 67.9
- C-S: CNC(=O)OC[S](=O)=O + methyl radical ([CH3]), 71.7
- C-O: CNC([O])=O + [CH2]S(C)(=O)=O, 88.6
- C-H: [CH2]NC(=O)OCS(C)(=O)=O + hydrogen atom ([H]), 94.7
- C-N: methyl radical ([CH3]) + CS(=O)(=O)COC([NH])=O, 97.1
- C-H: CNC(=O)O[CH]S(C)(=O)=O + hydrogen atom ([H]), 99.5
- C-O: CN[C]=O + CS(=O)(=O)C[O], 100.1
- C-H: [CH2]S(=O)(=O)COC(=O)NC + hydrogen atom ([H]), 104.2
- C-N: C[NH] + CS(=O)(=O)CO[C]=O, 104.2
- N-H: C[N]C(=O)OCS(C)(=O)=O + hydrogen atom ([H]), 108.6

### N#Cc1ccc(CC(N)(O)C(F)F)cc1

- C-C: [CH2]c1ccc(C#N)cc1 + N[C](O)C(F)F, 74.0
- C-N: N#Cc1ccc(C[C](O)C(F)F)cc1 + amino radical ([NH2]), 89.0
- C-C: N#Cc1ccc(C[C](N)O)cc1 + F[CH]F, 90.0
- C-H: N#Cc1ccc([CH]C(N)(O)C(F)F)cc1 + hydrogen atom ([H]), 91.0
- C-O: N#Cc1ccc(C[C](N)C(F)F)cc1 + hydroxyl radical ([OH]), 93.4
- C-H: N#Cc1ccc(CC(N)(O)[C](F)F)cc1 + hydrogen atom ([H]), 103.2
- N-H: N#Cc1ccc(CC([NH])(O)C(F)F)cc1 + hydrogen atom ([H]), 103.8
- C-C: N#Cc1cc[c]cc1 + [CH2]C(N)(O)C(F)F, 105.4
- O-H: N#Cc1ccc(CC(N)([O])C(F)F)cc1 + hydrogen atom ([H]), 107.2
- C-H: N#Cc1c[c]c(CC(N)(O)C(F)F)cc1 + hydrogen atom ([H]), 113.3
- C-H: N#Cc1[c]cc(CC(N)(O)C(F)F)cc1 + hydrogen atom ([H]), 114.4
- C-F: N#Cc1ccc(CC(N)(O)[CH]F)cc1 + fluorine atom ([F]), 121.5
- C-C: [C]#N + NC(O)(Cc1cc[c]cc1)C(F)F, 133.8

### CC(=O)Oc1ccnc(C(N)=O)c1

- C-O: acetyl radical (C[C]=O) + NC(=O)c1cc([O])ccn1, 82.9
- C-C: methyl radical ([CH3]) + NC(=O)c1cc(O[C]=O)ccn1, 93.9
- C-H: [CH2]C(=O)Oc1ccnc(C(N)=O)c1 + hydrogen atom ([H]), 98.5
- C-O: CC([O])=O + NC(=O)c1c[c]ccn1, 99.9
- C-C: CC(=O)Oc1c[c]ncc1 + N[C]=O, 100.4
- C-N: CC(=O)Oc1ccnc([C]=O)c1 + amino radical ([NH2]), 105.4
- C-H: CC(=O)Oc1c[c]nc(C(N)=O)c1 + hydrogen atom ([H]), 108.6
- C-H: CC(=O)Oc1[c]cnc(C(N)=O)c1 + hydrogen atom ([H]), 114.2
- N-H: CC(=O)Oc1ccnc(C([NH])=O)c1 + hydrogen atom ([H]), 116.4
- C-H: CC(=O)Oc1[c]c(C(N)=O)ncc1 + hydrogen atom ([H]), 117.1

### CSc1ccc2cc(C3CC3)oc2c1

- C-S: methyl radical ([CH3]) + [S]c1ccc2cc(C3CC3)oc2c1, 64.2
- C-S: C[S] + [c]1ccc2cc(C3CC3)oc2c1, 86.7
- C-H: [CH2]Sc1ccc2cc(C3CC3)oc2c1 + hydrogen atom ([H]), 93.8
- C-H: CSc1ccc2cc([C]3CC3)oc2c1 + hydrogen atom ([H]), 95.5
- C-H: CSc1ccc2cc(C3[CH]C3)oc2c1 + hydrogen atom ([H]), 108.9
- C-H: CSc1[c]cc2cc(C3CC3)oc2c1 + hydrogen atom ([H]), 112.3
- C-H: CSc1c[c]c2cc(C3CC3)oc2c1 + hydrogen atom ([H]), 113.2
- C-H: CSc1[c]c2oc(C3CC3)cc2cc1 + hydrogen atom ([H]), 114.7
- C-H: CSc1ccc2[c]c(C3CC3)oc2c1 + hydrogen atom ([H]), 120.1
- C-C: CSc1ccc2c[c]oc2c1 + [CH]1CC1, 122.0

### CC(=O)CNC(=O)C(N)C#N

- C-C: CC(=O)CN[C]=O + N#C[CH]N, 70.2
- C-N: CC(=O)CNC(=O)[CH]C#N + amino radical ([NH2]), 75.3
- C-H: CC(=O)CNC(=O)[C](N)C#N + hydrogen atom ([H]), 75.5
- C-C: acetyl radical (C[C]=O) + [CH2]NC(=O)C(N)C#N, 78.1
- C-H: CC(=O)[CH]NC(=O)C(N)C#N + hydrogen atom ([H]), 82.7
- C-C: methyl radical ([CH3]) + N#CC(N)C(=O)NC[C]=O, 87.3
- C-N: [CH2]C(C)=O + N#CC(N)C([NH])=O, 94.2
- C-H: [CH2]C(=O)CNC(=O)C(N)C#N + hydrogen atom ([H]), 96.3
- C-C: CC(=O)CNC(=O)[CH]N + [C]#N, 98.5
- C-N: CC(=O)C[NH] + N#CC(N)[C]=O, 101.2
- N-H: CC(=O)CNC(=O)C([NH])C#N + hydrogen atom ([H]), 102.7
- N-H: CC(=O)C[N]C(=O)C(N)C#N + hydrogen atom ([H]), 111.7

### O=CCC(=O)c1cccs1

- C-C: [CH2]C=O + O=[C]c1cccs1, 75.9
- C-C: formyl radical ([CH]=O) + [CH2]C(=O)c1cccs1, 76.7
- C-H: O=[C]CC(=O)c1cccs1 + hydrogen atom ([H]), 90.0
- C-H: O=C[CH]C(=O)c1cccs1 + hydrogen atom ([H]), 90.1
- C-C: O=[C]CC=O + [c]1cccs1, 105.2
- C-H: O=CCC(=O)c1[c]ccs1 + hydrogen atom ([H]), 115.6
- C-H: O=CCC(=O)c1c[c]cs1 + hydrogen atom ([H]), 116.0
- C-H: O=CCC(=O)c1cc[c]s1 + hydrogen atom ([H]), 117.4

### O=CCOc1ccccc1

- C-O: [CH2]C=O + phenoxy radical ([O]c1ccccc1), 57.3
- C-C: formyl radical ([CH]=O) + [CH2]Oc1ccccc1, 79.0
- C-H: O=C[CH]Oc1ccccc1 + hydrogen atom ([H]), 84.6
- C-H: O=[C]COc1ccccc1 + hydrogen atom ([H]), 89.6
- C-O: [O]CC=O + phenyl radical ([c]1ccccc1), 101.3
- C-H: O=CCOc1[c]cccc1 + hydrogen atom ([H]), 112.4
- C-H: O=CCOc1c[c]ccc1 + hydrogen atom ([H]), 112.6
- C-H: O=CCOc1cc[c]cc1 + hydrogen atom ([H]), 113.7